# Computed conformers (gas phase, atoms numbered as in the SMILES, hydrogens last, ±0.4 kJ/mol)

## C(=N/c1c[nH]nn1)/[C@H]1CC[C@H]2CCCC[C@H]2C1

{"conformer": "1", "shape": "C1-N2-C3-C4 -156°; N2-C1-C8-C9 144°", "delta_e_kj_per_mol": 0.0}
{"conformer": "2", "shape": "C1-N2-C3-C4 152°; N2-C1-C8-C9 97°", "delta_e_kj_per_mol": 3.3}
{"conformer": "3", "shape": "C1-N2-C3-C4 151°; N2-C1-C8-C9 101°", "delta_e_kj_per_mol": 8.9}
{"conformer": "4", "shape": "C1-N2-C3-C4 -153°; N2-C1-C8-C9 141°", "delta_e_kj_per_mol": 9.5}

## C(=N/c1c[nH]nn1)/[C@H]1CN[C@@H]2OCCNC[C@H]2C1

{"conformer": "1", "shape": "C1-N2-C3-C4 -154°; N2-C1-C8-C9 144°; C1 on C8 equatorial; O12 on C11 equatorial; C16 on C17 equatorial", "delta_e_kj_per_mol": 0.0}
{"conformer": "2", "shape": "C1-N2-C3-C4 -156°; N2-C1-C8-C9 141°; C1 on C8 equatorial; O12 on C11 equatorial; C16 on C17 equatorial", "delta_e_kj_per_mol": 4.5}
{"conformer": "3", "shape": "C1-N2-C3-C4 -162°; N2-C1-C8-C9 147°; C1 on C8 equatorial; O12 on C11 equatorial; C16 on C17 equatorial", "delta_e_kj_per_mol": 6.5}
{"conformer": "4", "shape": "C1-N2-C3-C4 154°; N2-C1-C8-C9 94°", "delta_e_kj_per_mol": 7.2}

## C(=N/c1c[nH]nn1)/[C@H]1CN[C@@H]2OCCNC[C@@H]2C1

{"conformer": "1", "shape": "C1-N2-C3-C4 -169°; N2-C1-C8-C9 154°; C1 on C8 axial; O12 on C11 axial; C16 on C17 equatorial", "delta_e_kj_per_mol": 0.0}
{"conformer": "2", "shape": "C1-N2-C3-C4 -162°; N2-C1-C8-C9 150°; C1 on C8 axial; O12 on C11 axial; C16 on C17 equatorial", "delta_e_kj_per_mol": 20.7}
{"conformer": "3", "shape": "C1-N2-C3-C4 162°; N2-C1-C8-C9 88°; C1 on C8 axial; O12 on C11 axial; C16 on C17 equatorial", "delta_e_kj_per_mol": 21.5}

## C(=N\c1cc2c(c3c[nH]nc13)CCC2)/C1CC1

{"conformer": "1", "shape": "C1-N2-C3-C4 175°; N2-C1-C15-C16 -147°", "delta_e_kj_per_mol": 0.0}
{"conformer": "2", "shape": "C1-N2-C3-C4 176°; N2-C1-C15-C16 -146°", "delta_e_kj_per_mol": 0.0}
{"conformer": "3", "shape": "C1-N2-C3-C4 -180°; N2-C1-C15-C16 -33°", "delta_e_kj_per_mol": 0.3}
{"conformer": "4", "shape": "C1-N2-C3-C4 -168°; N2-C1-C15-C16 37°", "delta_e_kj_per_mol": 0.6}

## C(=N/c1cc2c[nH]cc2cn1)/c1cnon1

{"conformer": "1", "shape": "C1-N2-C3-C4 -129°; N2-C1-C12-C13 12°", "delta_e_kj_per_mol": 0.0}
{"conformer": "2", "shape": "C1-N2-C3-C4 -146°; N2-C1-C12-C13 -115°", "delta_e_kj_per_mol": 11.7}

## C(=N\c1cc2c[nH]cc2cn1)/c1cnon1

{"conformer": "1", "shape": "C1-N2-C3-C4 -180°; N2-C1-C12-C13 0°", "delta_e_kj_per_mol": 0.0}
{"conformer": "2", "shape": "C1-N2-C3-C4 -179°; N2-C1-C12-C13 179°", "delta_e_kj_per_mol": 18.4}